**Computed tautomers (gas phase, 298.15 K, ±0.02 eV)**

| tautomer A | tautomer B | ΔH (A to B) (eV) | ΔG (A to B) (eV) |
| --- | --- | --- | --- |
| NC(Cc1ccccc1)=C(O)OCS | NC(Cc1ccccc1)C(=O)OCS | -1.122 | -1.093 |
| NC(=Cc1ccccc1)C(O)OCS | NC(Cc1ccccc1)C(=O)OCS | -0.857 | -0.843 |
| N=C(Cc1ccccc1)C(O)OCS | NC(Cc1ccccc1)C(=O)OCS | -0.714 | -0.700 |
| NC(Cl)=C(O)OCBr | NC(Cl)C(=O)OCBr | -0.994 | -1.006 |
| N=C(Cl)C(O)OCBr | NC(Cl)C(=O)OCBr | -0.666 | -0.678 |
| N=C(Cl)C(O)OC=C(O)O | NC(Cl)C(=O)OCC(=O)O | -1.773 | -1.808 |
| NC(Cl)C(=O)OC=C(O)O | NC(Cl)C(=O)OCC(=O)O | -1.222 | -1.186 |
| N=C(Cl)C(O)OCC(=O)O | NC(Cl)C(=O)OCC(=O)O | -0.805 | -0.813 |
| NC(Cl)=C(O)OC=C(O)O | NC(Cl)C(=O)OCC(=O)O | -2.158 | -2.163 |